Reaction enthalpies from bond strengths (calculated, gas phase, 298.15 K, bond dissociation enthalpies in kJ/mol, machine-learned potential, ±1.9 kJ/mol)

C#CCNC(N)=O + C -> C#CC + CNC(N)=O
Broken: C-C in C#CCNC(N)=O 487.2, C-H in C 438.0
Formed: C-C in C#CC 528.0, C-H in CNC(N)=O 392.7
ΔH = 925.2 - 920.7 = 4.5 kJ/mol

CCc1nnc(S)[nH]1 + [H][H] -> C + Cc1nnc(S)[nH]1
Broken: C-C in CCc1nnc(S)[nH]1 330.3, H-H in [H][H] 435.4
Formed: C-H in C 438.0, C-H in Cc1nnc(S)[nH]1 382.4
ΔH = 765.7 - 820.4 = -54.7 kJ/mol

CCC1CCC(O)CC1 + S -> CCC1CCC(O)C(S)C1 + [H][H]
Broken: C-H in CCC1CCC(O)CC1 418.6, S-H in S 380.5
Formed: C-S in CCC1CCC(O)C(S)C1 317.2, H-H in [H][H] 435.4
ΔH = 799.1 - 752.6 = 46.5 kJ/mol

NCC1CCCC(S)N1 + CCl -> CC1CCCC(S)N1 + NCCl
Broken: C-C in NCC1CCCC(S)N1 325.3, C-Cl in CCl 349.7
Formed: C-C in CC1CCCC(S)N1 352.2, C-Cl in NCCl 342.8
ΔH = 675.0 - 695.0 = -20.0 kJ/mol

C=CCCC(=O)C=C + [H][H] -> C=CC(C)=O + C=CC
Broken: C-C in C=CCCC(=O)C=C 291.7, H-H in [H][H] 435.4
Formed: C-H in C=CC(C)=O 405.1, C-H in C=CC 365.6
ΔH = 727.1 - 770.7 = -43.6 kJ/mol